# Geometry (calculated, gas phase, Å, at the energy minimum)

## C=CCOC(=N)CC(C)(C)C, C9H17NO

28
C=CCOC(=N)CC(C)(C)C
H -2.1801 3.1133 -2.9762
H -1.3444 -2.9385 1.9281
H -2.0979 -0.5801 1.7322
H 1.0491 2.7382 -0.4586
H 0.1525 -3.4755 1.1611
H 0.9140 0.0260 2.2552
H -1.7191 1.4831 -2.2273
C -1.4533 2.5033 -2.4610
H -0.0739 -1.1367 3.1421
H -1.2509 -3.0624 0.1696
H 1.7427 2.2624 -1.9920
O 0.4002 0.9212 -1.1863
H 1.5257 -1.9095 -0.1335
C -0.6922 -2.7914 1.0666
H 2.8653 -0.0833 0.4475
H -0.0200 4.0276 -2.3724
C 0.8166 2.2637 -1.4139
C 0.6907 -1.2154 -0.2433
C -1.4325 -0.4219 0.8825
C 0.5613 -1.0050 2.2653
N 2.3608 0.6302 -0.0673
H -1.1418 0.6275 0.8677
C -0.2187 -1.3411 0.9969
H 1.4269 -1.6610 2.3777
C -0.2647 3.0003 -2.1286
H 0.1238 -1.5084 -1.1284
C 1.2517 0.1593 -0.4721
H -1.9917 -0.6260 -0.0316

Rotational constants (GHz): 1.832, 0.629, 0.533

## C=CCOC(=N)CCC#N, C7H10N2O

20
C=CCOC(=N)CCC#N
H -2.4196 -3.0747 -0.2857
C -1.0043 -1.1510 1.0134
H 1.9182 1.5083 0.5421
H -1.0467 -0.9649 2.0869
C 2.2315 2.2033 -2.0610
H 0.2087 1.7153 -1.9873
C -0.1417 1.0110 0.6562
O 0.0159 -0.3082 0.4498
H 0.3354 -2.8934 1.0492
H 0.8272 2.8434 0.1784
N 3.1093 2.8060 -2.5112
C -1.4488 -3.3979 0.0662
N -1.1378 1.4645 1.2978
C 0.9923 1.7781 0.0338
C 1.1268 1.4589 -1.4592
H -1.0894 2.4757 1.3502
C -0.6361 -2.5599 0.7051
H 1.3004 0.3941 -1.5987
H -1.9708 -0.8832 0.5888
H -1.1705 -4.4254 -0.1147

Rotational constants (GHz): 2.435, 0.569, 0.481